**Bond strengths (computed, gas phase, 298.15 K, some bonds left out, ±0.5 kcal/mol)**

**CC(=O)Oc1cnc(CN)cn1**

{"bond": "C-H", "radicals_formed": "CC(=O)Oc1cnc(CN)[c]n1 + hydrogen atom, [H]", "bond_dissociation_enthalpy_kcal_per_mol": 108.2}
{"bond": "C-H", "radicals_formed": "CC(=O)Oc1[c]nc(CN)cn1 + hydrogen atom, [H]", "bond_dissociation_enthalpy_kcal_per_mol": 107.8}
{"bond": "N-H", "radicals_formed": "CC(=O)Oc1cnc(C[NH])cn1 + hydrogen atom, [H]", "bond_dissociation_enthalpy_kcal_per_mol": 100.1}
{"bond": "C-H", "radicals_formed": "[CH2]C(=O)Oc1cnc(CN)cn1 + hydrogen atom, [H]", "bond_dissociation_enthalpy_kcal_per_mol": 98.7}
{"bond": "C-O", "radicals_formed": "CC([O])=O + NCc1cn[c]cn1", "bond_dissociation_enthalpy_kcal_per_mol": 97.9}
{"bond": "C-C", "radicals_formed": "CC(=O)Oc1cn[c]cn1 + [CH2]N", "bond_dissociation_enthalpy_kcal_per_mol": 94.0}
{"bond": "C-C", "radicals_formed": "methyl radical, [CH3] + NCc1cnc(O[C]=O)cn1", "bond_dissociation_enthalpy_kcal_per_mol": 93.4}
{"bond": "C-O", "radicals_formed": "acetyl radical, C[C]=O + NCc1cnc([O])cn1", "bond_dissociation_enthalpy_kcal_per_mol": 78.5}
{"bond": "C-H", "radicals_formed": "CC(=O)Oc1cnc([CH]N)cn1 + hydrogen atom, [H]", "bond_dissociation_enthalpy_kcal_per_mol": 76.3}
{"bond": "C-N", "radicals_formed": "[CH2]c1cnc(OC(C)=O)cn1 + amino radical, [NH2]", "bond_dissociation_enthalpy_kcal_per_mol": 74.7}

**CCc1cnsc1**

{"bond": "C-H", "radicals_formed": "CCc1[c]snc1 + hydrogen atom, [H]", "bond_dissociation_enthalpy_kcal_per_mol": 116.9}
{"bond": "C-H", "radicals_formed": "CCc1[c]nsc1 + hydrogen atom, [H]", "bond_dissociation_enthalpy_kcal_per_mol": 110.2}
{"bond": "C-C", "radicals_formed": "ethyl radical, [CH2]C + [c]1cnsc1", "bond_dissociation_enthalpy_kcal_per_mol": 105.7}
{"bond": "C-H", "radicals_formed": "[CH2]Cc1cnsc1 + hydrogen atom, [H]", "bond_dissociation_enthalpy_kcal_per_mol": 101.6}
{"bond": "C-H", "radicals_formed": "C[CH]c1cnsc1 + hydrogen atom, [H]", "bond_dissociation_enthalpy_kcal_per_mol": 88.0}
{"bond": "C-C", "radicals_formed": "methyl radical, [CH3] + [CH2]c1cnsc1", "bond_dissociation_enthalpy_kcal_per_mol": 78.5}

**COC1CCC(=O)C(C2CC2)C1**

{"bond": "C-H", "radicals_formed": "COC1CCC(=O)C(C2[CH]C2)C1 + hydrogen atom, [H]", "bond_dissociation_enthalpy_kcal_per_mol": 107.7}
{"bond": "C-H", "radicals_formed": "COC1CCC(=O)C([C]2CC2)C1 + hydrogen atom, [H]", "bond_dissociation_enthalpy_kcal_per_mol": 105.3}
{"bond": "C-H", "radicals_formed": "COC1[CH]C(C2CC2)C(=O)CC1 + hydrogen atom, [H]", "bond_dissociation_enthalpy_kcal_per_mol": 98.8}
{"bond": "C-H", "radicals_formed": "COC1[CH]CC(=O)C(C2CC2)C1 + hydrogen atom, [H]", "bond_dissociation_enthalpy_kcal_per_mol": 98.0}
{"bond": "C-H", "radicals_formed": "CO[C]1CCC(=O)C(C2CC2)C1 + hydrogen atom, [H]", "bond_dissociation_enthalpy_kcal_per_mol": 95.4}
{"bond": "C-H", "radicals_formed": "[CH2]OC1CCC(=O)C(C2CC2)C1 + hydrogen atom, [H]", "bond_dissociation_enthalpy_kcal_per_mol": 94.6}
{"bond": "C-H", "radicals_formed": "COC1C[CH]C(=O)C(C2CC2)C1 + hydrogen atom, [H]", "bond_dissociation_enthalpy_kcal_per_mol": 91.6}
{"bond": "C-C", "radicals_formed": "COC1C[CH]C(=O)CC1 + [CH]1CC1", "bond_dissociation_enthalpy_kcal_per_mol": 89.4}
{"bond": "C-O", "radicals_formed": "methoxy radical, C[O] + O=C1CC[CH]CC1C1CC1", "bond_dissociation_enthalpy_kcal_per_mol": 86.1}
{"bond": "C-H", "radicals_formed": "COC1CCC(=O)[C](C2CC2)C1 + hydrogen atom, [H]", "bond_dissociation_enthalpy_kcal_per_mol": 85.0}
{"bond": "C-O", "radicals_formed": "methyl radical, [CH3] + [O]C1CCC(=O)C(C2CC2)C1", "bond_dissociation_enthalpy_kcal_per_mol": 83.7}

**NCCCCCF**

{"bond": "C-F", "radicals_formed": "[CH2]CCCCN + fluorine atom, [F]", "bond_dissociation_enthalpy_kcal_per_mol": 113.2}
{"bond": "C-H", "radicals_formed": "NCCC[CH]CF + hydrogen atom, [H]", "bond_dissociation_enthalpy_kcal_per_mol": 99.6}
{"bond": "C-H", "radicals_formed": "NCCCC[CH]F + hydrogen atom, [H]", "bond_dissociation_enthalpy_kcal_per_mol": 99.5}
{"bond": "C-H", "radicals_formed": "NCC[CH]CCF + hydrogen atom, [H]", "bond_dissociation_enthalpy_kcal_per_mol": 99.2}
{"bond": "N-H", "radicals_formed": "[NH]CCCCCF + hydrogen atom, [H]", "bond_dissociation_enthalpy_kcal_per_mol": 99.0}
{"bond": "C-H", "radicals_formed": "NC[CH]CCCF + hydrogen atom, [H]", "bond_dissociation_enthalpy_kcal_per_mol": 99.0}
{"bond": "C-C", "radicals_formed": "[CH2]CCCN + [CH2]F", "bond_dissociation_enthalpy_kcal_per_mol": 91.9}
{"bond": "C-H", "radicals_formed": "N[CH]CCCCF + hydrogen atom, [H]", "bond_dissociation_enthalpy_kcal_per_mol": 91.7}
{"bond": "C-C", "radicals_formed": "[CH2]CCN + [CH2]CF", "bond_dissociation_enthalpy_kcal_per_mol": 89.8}
{"bond": "C-C", "radicals_formed": "[CH2]CN + [CH2]CCF", "bond_dissociation_enthalpy_kcal_per_mol": 89.2}
{"bond": "C-N", "radicals_formed": "amino radical, [NH2] + [CH2]CCCCF", "bond_dissociation_enthalpy_kcal_per_mol": 85.3}
{"bond": "C-C", "radicals_formed": "[CH2]N + [CH2]CCCF", "bond_dissociation_enthalpy_kcal_per_mol": 81.7}

**CCC(=O)Cl**

{"bond": "C-H", "radicals_formed": "[CH2]CC(=O)Cl + hydrogen atom, [H]", "bond_dissociation_enthalpy_kcal_per_mol": 102.3}
{"bond": "C-H", "radicals_formed": "C[CH]C(=O)Cl + hydrogen atom, [H]", "bond_dissociation_enthalpy_kcal_per_mol": 92.7}
{"bond": "C-C", "radicals_formed": "ethyl radical, [CH2]C + O=[C]Cl", "bond_dissociation_enthalpy_kcal_per_mol": 87.3}
{"bond": "C-C", "radicals_formed": "methyl radical, [CH3] + [CH2]C(=O)Cl", "bond_dissociation_enthalpy_kcal_per_mol": 86.5}
{"bond": "C-Cl", "radicals_formed": "CC[C]=O + chlorine atom, [Cl]", "bond_dissociation_enthalpy_kcal_per_mol": 84.7}

**CC(=O)C1CCN(Cc2ccccc2)C1**

{"bond": "C-H", "radicals_formed": "CC(=O)C1CCN(Cc2cc[c]cc2)C1 + hydrogen atom, [H]", "bond_dissociation_enthalpy_kcal_per_mol": 112.8}
{"bond": "C-H", "radicals_formed": "CC(=O)C1CCN(Cc2[c]cccc2)C1 + hydrogen atom, [H]", "bond_dissociation_enthalpy_kcal_per_mol": 112.6}
{"bond": "C-H", "radicals_formed": "CC(=O)C1CCN(Cc2c[c]ccc2)C1 + hydrogen atom, [H]", "bond_dissociation_enthalpy_kcal_per_mol": 112.6}
{"bond": "C-H", "radicals_formed": "CC(=O)C1[CH]CN(Cc2ccccc2)C1 + hydrogen atom, [H]", "bond_dissociation_enthalpy_kcal_per_mol": 98.6}
{"bond": "C-C", "radicals_formed": "[CH2]N1CCC(C(C)=O)C1 + phenyl radical, [c]1ccccc1", "bond_dissociation_enthalpy_kcal_per_mol": 96.2}
{"bond": "C-H", "radicals_formed": "[CH2]C(=O)C1CCN(Cc2ccccc2)C1 + hydrogen atom, [H]", "bond_dissociation_enthalpy_kcal_per_mol": 95.9}
{"bond": "C-H", "radicals_formed": "CC(=O)C1C[CH]N(Cc2ccccc2)C1 + hydrogen atom, [H]", "bond_dissociation_enthalpy_kcal_per_mol": 92.3}
{"bond": "C-H", "radicals_formed": "CC(=O)C1[CH]N(Cc2ccccc2)CC1 + hydrogen atom, [H]", "bond_dissociation_enthalpy_kcal_per_mol": 89.9}
{"bond": "C-H", "radicals_formed": "CC(=O)[C]1CCN(Cc2ccccc2)C1 + hydrogen atom, [H]", "bond_dissociation_enthalpy_kcal_per_mol": 88.0}
{"bond": "C-C", "radicals_formed": "methyl radical, [CH3] + O=[C]C1CCN(Cc2ccccc2)C1", "bond_dissociation_enthalpy_kcal_per_mol": 84.8}
{"bond": "C-H", "radicals_formed": "CC(=O)C1CCN([CH]c2ccccc2)C1 + hydrogen atom, [H]", "bond_dissociation_enthalpy_kcal_per_mol": 84.8}
{"bond": "C-C", "radicals_formed": "acetyl radical, C[C]=O + [CH]1CCN(Cc2ccccc2)C1", "bond_dissociation_enthalpy_kcal_per_mol": 81.4}
{"bond": "C-N", "radicals_formed": "CC(=O)C1CC[N]C1 + benzyl radical, [CH2]c1ccccc1", "bond_dissociation_enthalpy_kcal_per_mol": 67.6}

**O=C(NC1CC2CCCC2N1)c1ccnnc1**

{"bond": "C-H", "radicals_formed": "O=C(NC1CC2CCCC2N1)c1[c]cnnc1 + hydrogen atom, [H]", "bond_dissociation_enthalpy_kcal_per_mol": 110.3}
{"bond": "C-H", "radicals_formed": "O=C(NC1CC2CCCC2N1)c1c[c]nnc1 + hydrogen atom, [H]", "bond_dissociation_enthalpy_kcal_per_mol": 109.7}
{"bond": "N-H", "radicals_formed": "O=C([N]C1CC2CCCC2N1)c1ccnnc1 + hydrogen atom, [H]", "bond_dissociation_enthalpy_kcal_per_mol": 106.9}
{"bond": "C-H", "radicals_formed": "O=C(NC1CC2CCCC2N1)c1[c]nncc1 + hydrogen atom, [H]", "bond_dissociation_enthalpy_kcal_per_mol": 106.6}
{"bond": "C-H", "radicals_formed": "O=C(NC1CC2C[CH]CC2N1)c1ccnnc1 + hydrogen atom, [H]", "bond_dissociation_enthalpy_kcal_per_mol": 100.0}
{"bond": "C-N", "radicals_formed": "O=[C]c1ccnnc1 + [NH]C1CC2CCCC2N1", "bond_dissociation_enthalpy_kcal_per_mol": 99.8}
{"bond": "C-H", "radicals_formed": "O=C(NC1[CH]C2CCCC2N1)c1ccnnc1 + hydrogen atom, [H]", "bond_dissociation_enthalpy_kcal_per_mol": 99.5}
{"bond": "C-H", "radicals_formed": "O=C(NC1CC2CC[CH]C2N1)c1ccnnc1 + hydrogen atom, [H]", "bond_dissociation_enthalpy_kcal_per_mol": 99.4}
{"bond": "C-H", "radicals_formed": "O=C(NC1C[C]2CCCC2N1)c1ccnnc1 + hydrogen atom, [H]", "bond_dissociation_enthalpy_kcal_per_mol": 99.4}
{"bond": "C-C", "radicals_formed": "O=[C]NC1CC2CCCC2N1 + [c]1ccnnc1", "bond_dissociation_enthalpy_kcal_per_mol": 98.8}
{"bond": "C-H", "radicals_formed": "O=C(NC1CC2[CH]CCC2N1)c1ccnnc1 + hydrogen atom, [H]", "bond_dissociation_enthalpy_kcal_per_mol": 98.8}
{"bond": "N-H", "radicals_formed": "O=C(NC1CC2CCCC2[N]1)c1ccnnc1 + hydrogen atom, [H]", "bond_dissociation_enthalpy_kcal_per_mol": 95.0}
{"bond": "C-H", "radicals_formed": "O=C(NC1CC2CCC[C]2N1)c1ccnnc1 + hydrogen atom, [H]", "bond_dissociation_enthalpy_kcal_per_mol": 94.2}
{"bond": "C-N", "radicals_formed": "[NH]C(=O)c1ccnnc1 + [CH]1CC2CCCC2N1", "bond_dissociation_enthalpy_kcal_per_mol": 93.1}
{"bond": "C-H", "radicals_formed": "O=C(N[C]1CC2CCCC2N1)c1ccnnc1 + hydrogen atom, [H]", "bond_dissociation_enthalpy_kcal_per_mol": 91.2}

**CC(N)C(=O)OCC=O**

{"bond": "C-H", "radicals_formed": "[CH2]C(N)C(=O)OCC=O + hydrogen atom, [H]", "bond_dissociation_enthalpy_kcal_per_mol": 102.7}
{"bond": "N-H", "radicals_formed": "CC([NH])C(=O)OCC=O + hydrogen atom, [H]", "bond_dissociation_enthalpy_kcal_per_mol": 101.9}
{"bond": "C-O", "radicals_formed": "CC(N)[C]=O + [O]CC=O", "bond_dissociation_enthalpy_kcal_per_mol": 99.6}
{"bond": "C-H", "radicals_formed": "CC(N)C(=O)O[CH]C=O + hydrogen atom, [H]", "bond_dissociation_enthalpy_kcal_per_mol": 90.4}
{"bond": "C-H", "radicals_formed": "CC(N)C(=O)OC[C]=O + hydrogen atom, [H]", "bond_dissociation_enthalpy_kcal_per_mol": 89.7}
{"bond": "C-C", "radicals_formed": "C[CH]N + O=[C]OCC=O", "bond_dissociation_enthalpy_kcal_per_mol": 88.6}
{"bond": "C-C", "radicals_formed": "[CH2]OC(=O)C(C)N + formyl radical, [CH]=O", "bond_dissociation_enthalpy_kcal_per_mol": 81.3}
{"bond": "C-N", "radicals_formed": "C[CH]C(=O)OCC=O + amino radical, [NH2]", "bond_dissociation_enthalpy_kcal_per_mol": 80.2}
{"bond": "C-H", "radicals_formed": "C[C](N)C(=O)OCC=O + hydrogen atom, [H]", "bond_dissociation_enthalpy_kcal_per_mol": 79.6}
{"bond": "C-C", "radicals_formed": "methyl radical, [CH3] + N[CH]C(=O)OCC=O", "bond_dissociation_enthalpy_kcal_per_mol": 71.0}